Computed proton affinities (isolated molecules, 298.15 K, from a machine-learned potential, ±0.02 eV)

C=CN1CCC(C(C)C)CC1=O:

| ion formed | atom | proton affinity (eV) |
| --- | --- | --- |
| C=CN1CCC(C(C)C)CC1=[OH+] | O | 9.491 |

CC(C)C1CCN(C)C1:

| ion formed | atom | proton affinity (eV) |
| --- | --- | --- |
| CC(C)C1CC[NH+](C)C1 | N | 10.052 |

NNC1NCCCN1:

| ion formed | atom | proton affinity (eV) |
| --- | --- | --- |
| NNC1NCCC[NH2+]1 | N | 10.112 |
| [NH3+]NC1NCCCN1 | N | 9.748 |
| N[NH2+]C1NCCCN1 | N | 9.490 |

Oc1nccc(-c2ccccc2)n1:

| ion formed | atom | proton affinity (eV) |
| --- | --- | --- |
| Oc1nc(-c2ccccc2)cc[nH+]1 | N | 9.671 |
| Oc1nccc(-c2ccccc2)[nH+]1 | N | 9.622 |
| [OH2+]c1nccc(-c2ccccc2)n1 | O | 7.822 |

C1CC(C2=NOCC2)C1:

| ion formed | atom | proton affinity (eV) |
| --- | --- | --- |
| C1CC(C2=[NH+]OCC2)C1 | N | 9.346 |
| C1CC(C2=N[OH+]CC2)C1 | O | 8.471 |

CC(=O)CC(O)N(C)C:

| ion formed | atom | proton affinity (eV) |
| --- | --- | --- |
| CC(=O)CC(O)[NH+](C)C | N | 10.077 |

O=C(O)CC=CCOO:

| ion formed | atom | proton affinity (eV) |
| --- | --- | --- |
| OOCC=CCC(O)=[OH+] | O | 8.903 |
| O=C(O)CC=CC[OH+]O | O | 8.332 |
| O=C([OH2+])CC=CCOO | O | 8.126 |

COC(=O)CC=CN(C)C:

| ion formed | atom | proton affinity (eV) |
| --- | --- | --- |
| COC(=O)CC=C[NH+](C)C | N | 9.670 |